**Proton affinities, computed (isolated molecules, 298.15 K, from a machine-learned potential, ±0.5 kcal/mol)**

O=C(O)c1cscc1O

ion formed           atom  proton affinity (kcal/mol)
OC(=[OH+])c1cscc1O   O     201.3
O=C([OH2+])c1cscc1O  O     179.2

O=C(O)c1cscc1S

ion formed          atom  proton affinity (kcal/mol)
OC(=[OH+])c1cscc1S  O     203.8